Reaction thermochemistry (computed, isolated molecules, 298.15 K, ±3 to 5 kJ/mol)

reaction	type	ΔH (kJ/mol)	ΔG (kJ/mol)	log10 K
CC(C)(C)C(N)NC(=O)c1ccccc1 + O ⇌ CC(C)(C)C(N)N + O=C(O)c1ccccc1	hydrolysis of the C(=O)-N bond	24.5	17.8	-3.1
CC(C)(C)C(N)NC(=O)c1ccccc1 + ClCl ⇌ CC(C)(C)C(N)(Cl)NC(=O)c1ccccc1 + Cl	chlorination of a saturated carbon	-121.5	-115.3	20.2
NCc1cccc(C(=O)CO)c1 + NO ⇌ NCc1cccc(C(CO)=NO)c1 + O	oxime formation	-28.2	-21.1	3.7
NCc1cccc(C(=O)CO)c1 + ClCl ⇌ NCc1cccc(C(=O)C(O)Cl)c1 + Cl	chlorination of a saturated carbon	-130.5	-126.7	22.2
CP(CC(=O)Nc1ccc(N)cc1)c1cccc([N+](=O)[O-])c1 + ClCl ⇌ CP(CC(=O)Nc1ccc(N)cc1)c1cccc([N+](=O)[O-])c1Cl + Cl	chlorination of the aromatic ring	-75.2	-75.6	13.2
CP(CC(=O)Nc1ccc(N)cc1)c1cccc([N+](=O)[O-])c1 + O[N+](=O)[O-] ⇌ CP(CC(=O)Nc1ccc(N)cc1)c1ccc([N+](=O)[O-])c([N+](=O)[O-])c1 + O	nitration of the aromatic ring with nitric acid	-79.2	-71.2	12.5
Oc1ccnc(Cl)c1 + O[N+](=O)[O-] ⇌ O=[N+]([O-])c1c(O)ccnc1Cl + O	nitration of the aromatic ring with nitric acid	-100.5	-92.7	16.2
Oc1ccnc(Cl)c1 + ClCl ⇌ Oc1ccnc(Cl)c1Cl + Cl	chlorination of the aromatic ring	-117.5	-114.4	20.0